Geometry (calculated, gas phase, Å, at the energy minimum)

27
C10H15NSi
N 0.6677 1.7991 -0.1868
C -2.0861 -0.7950 -0.9848
C 0.0063 2.7220 -0.8910
H 0.9475 -3.0227 1.5752
C 1.3788 0.0485 2.6658
H 1.7676 1.0660 2.6162
H -1.7437 -1.6458 -1.5708
H 3.3312 0.2152 0.0431
H 0.2702 -2.7302 -0.0245
H 0.4171 0.0798 3.1789
H 2.0642 -0.5508 3.2671
H -2.6256 -1.1579 -0.1118
H -3.8245 0.5785 -1.4173
C -1.0382 0.2729 -0.7073
C 2.8878 -0.7762 0.1377
Si 1.2120 -0.6465 0.9442
H -2.9371 0.0932 -2.8761
C -1.2096 2.5187 -1.5577
C -2.8475 0.3061 -1.8124
H 2.8122 -1.2073 -0.8613
C 0.3693 -2.3146 0.9794
C -1.7149 1.2422 -1.4375
H -0.6284 -2.2510 1.4161
H -1.6816 3.3196 -2.1086
H 3.5627 -1.4000 0.7257
C 0.1652 0.5395 -0.0726
H 0.4775 3.6969 -0.9290
SMILES: C[Si](C)(C)c1nccc2c1CC2

36
C13H17N3O3
C 2.6204 -0.9794 -0.9427
C -2.0433 2.4970 0.9922
C -1.0981 1.4760 1.0277
H -3.7894 4.1849 1.0188
H 2.1041 -3.8875 -0.5183
H 0.0208 -3.2958 0.3664
H 3.3141 -2.2278 -2.5426
H 3.5346 -0.4012 -0.7930
H 2.1657 -1.8446 0.9971
C -1.0831 0.2149 1.7570
C -3.3319 2.4514 1.7307
H 0.1244 -3.9161 -2.0499
H -1.2441 5.2989 -0.9954
H 0.7947 1.4278 0.0809
H 1.9865 -0.1167 0.9291
O -3.0075 5.2768 -0.0172
H -0.5395 -1.7550 2.0623
H -1.6675 0.2244 2.6642
H 0.0131 -0.4371 -0.6356
H 2.0396 -0.4358 -1.6933
C -0.1078 -2.5506 -0.4267
H 0.6326 -2.2926 -2.4511
C -1.9401 4.7782 -0.3260
O -4.1525 3.4893 1.6071
O -3.6224 1.5062 2.4221
C -1.4702 3.4770 0.1368
C 1.8140 -1.0318 0.3544
C -0.4636 -0.9136 1.3808
C 3.0235 -2.3521 -1.4969
N -0.0775 1.9023 0.2389
H 3.9111 -2.7033 -0.9697
H -1.1776 -2.5246 -0.6500
C 0.6507 -3.0439 -1.6583
C 0.3004 -1.1792 0.1166
N -0.2696 3.0995 -0.3078
N 2.0353 -3.4161 -1.4084
SMILES: O=Cc1n[nH]c(/C=C\[C@H]2CCCNCC2)c1C(=O)O